# Calculated enthalpies of isomers (isolated molecules, 298.15 K)

## C10H10O2S (±0.2 kcal/mol)

isomer	enthalpy above the lowest of these (kcal/mol)
C=C(/C=C/c1cccs1)C(=O)OC	0.0
C=C(/C=C\c1cccs1)C(=O)OC	3.4

## C7H6N2O2S (±0.5 kcal/mol)

isomer	enthalpy above the lowest of these (kcal/mol)
C#Cc1cnc(S(C)(=O)=O)cn1	38.3
CS(=O)(=O)c1cnccc1C#N	0.6
N#C[C@@H](Cc1cccs1)[N+](=O)[O-]	53.9
CS(=O)(=O)c1cccnc1C#N	0.5
C#Cc1ccnc(S(C)(=O)=O)n1	36.3
CS(=O)(=O)c1ccncc1C#N	0.0
C=Cc1cc(S)nc([N+](=O)[O-])c1	52.2
O=[N+]([O-])CC(=S)c1ccncc1	56.3

## C5H8FNO (±0.4 kcal/mol)

isomer	enthalpy above the lowest of these (kcal/mol)
N#CCCOCCF	29.0
C=CCN(C=O)CF	21.8
C=CCC/C(F)=N/O	58.4
N#CCC[C@@H](O)CF	15.6
N=C(CF)C[C@@H]1CO1	47.4
O/N=C(\CF)C1CC1	67.7
CN1C[C@@H](F)CC1=O	0.0
C/N=C(\CF)C(C)=O	28.2
O=C[C@@H]1CN[C@@H](F)C1	14.5
CCC(=O)/N=C/CF	21.1
NC/C=C/C(=O)CF	30.7
N#C[C@@H](CF)CCO	20.1

## C13H18O2 (±0.7 kcal/mol)

isomer	enthalpy above the lowest of these (kcal/mol)
COc1ccc([C@H]2CC[C@H](O)CC2)cc1	11.4
COc1ccc([C@@H]2O[C@H]2C(C)(C)C)cc1	35.6
O[C@@H]1CC[C@H](Cc2ccccc2)[C@H](O)C1	0.0
CC(=O)C[C@H]1CC[C@H](c2ccco2)CC1	12.8
C=C[C@@H](CCO)C[C@H](C=C)c1ccco1	54.4
C=C[C@@H](COC)C[C@H](C=C)c1ccco1	63.4

## C9H16O3S (±0.2 kcal/mol)

isomer	enthalpy above the lowest of these (kcal/mol)
C=C[C@H](C[C@H](C=C)OC)S(C)(=O)=O	0.0
C=C[C@@H](C[C@H](C=C)S(C)(=O)=O)OC	1.9

## C6H9NO3 (±0.2 kcal/mol)

isomer	enthalpy above the lowest of these (kcal/mol)
CC(=O)O[C@@H]1C[C@H]1C(N)=O	0.0
CC(=O)O[C@@H]1C[C@@H]1C(N)=O	0.8